Bond strengths (calculated, gas phase, 298.15 K, some bonds left out, machine-learned potential, ±0.5 kcal/mol):

C#Cc1c[nH]c(C(C)=O)n1

bond: radicals formed, bond dissociation enthalpy (kcal/mol)
C-C: [C]#C + CC(=O)c1n[c]c[nH]1, 144.0
C-H: [C]#Cc1c[nH]c(C(C)=O)n1 + [H] (hydrogen atom), 129.7
C-H: C#Cc1[c][nH]c(C(C)=O)n1 + [H] (hydrogen atom), 121.2
C-C: C#Cc1c[nH][c]n1 + C[C]=O (acetyl radical), 106.8
N-H: C#CC1=C[N]C(C(C)=O)=N1 + [H] (hydrogen atom), 99.9
C-H: C#Cc1c[nH]c(C([CH2])=O)n1 + [H] (hydrogen atom), 95.6
C-C: C#Cc1c[nH]c([C]=O)n1 + [CH3] (methyl radical), 91.1

CC(=O)OC(=O)CCC(=O)S(C)(=O)=O

C-H: [CH2]S(=O)(=O)C(=O)CCC(=O)OC(C)=O + [H] (hydrogen atom), 105.2
C-H: [CH2]C(=O)OC(=O)CCC(=O)S(C)(=O)=O + [H] (hydrogen atom), 96.9
C-H: CC(=O)OC(=O)[CH]CC(=O)S(C)(=O)=O + [H] (hydrogen atom), 95.3
C-H: CC(=O)OC(=O)C[CH]C(=O)S(C)(=O)=O + [H] (hydrogen atom), 94.1
C-C: [CH3] (methyl radical) + CS(=O)(=O)C(=O)CCC(=O)O[C]=O, 91.5
C-O: C[C]=O (acetyl radical) + CS(=O)(=O)C(=O)CCC([O])=O, 91.3
C-O: CC([O])=O + CS(=O)(=O)C(=O)CC[C]=O, 90.6
C-C: CC(=O)O[C]=O + [CH2]CC(=O)S(C)(=O)=O, 90.4
C-C: [CH2]C(=O)OC(C)=O + [CH2]C(=O)S(C)(=O)=O, 80.6
C-S: CC(=O)OC(=O)CCC(=O)[S](=O)=O + [CH3] (methyl radical), 70.3
C-S: CC(=O)OC(=O)CC[C]=O + C[S](=O)=O, 59.6

CC#CC=NO

C-C: [C]#CC + [CH]=NO, 131.1
C-C: [CH3] (methyl radical) + [C]#CC=NO, 127.0
C-H: CC#C[C]=NO + [H] (hydrogen atom), 100.1
C-H: [CH2]C#CC=NO + [H] (hydrogen atom), 88.2
O-H: CC#CC=N[O] + [H] (hydrogen atom), 84.0
N-O: CC#CC=[N] + [OH] (hydroxyl radical), 64.0